## Calculated geometry and vibrations (gas phase, Å, at the energy minimum)

### N[C@@H](O)[C@@H]1CN[C@@H]2CNCN(CCc3nnoc3O)[C@H]12, C11H20N6O3

40
N[C@@H](O)[C@@H]1CN[C@@H]2CNCN(CCc3nnoc3O)[C@H]12
N -1.666 -1.766 1.187
H -1.637 -2.325 -2.734
H -1.852 0.011 2.334
C 2.660 0.904 0.744
N 1.126 4.137 0.579
C 2.270 0.054 -0.465
C -0.177 0.149 -0.771
C 1.842 2.123 0.980
C -1.150 0.526 0.384
H -1.084 0.277 -2.733
H -3.166 -0.380 -1.980
H -3.338 0.582 0.337
H -0.673 -2.712 -0.552
C 1.033 2.468 2.025
H 3.049 -0.702 -0.579
N 0.993 -0.661 -0.349
C 1.143 -1.995 -0.999
H 0.506 0.876 2.872
H -1.975 -2.282 1.998
C -2.484 0.669 -0.336
H -2.538 1.646 -0.832
H 1.751 -1.892 -1.906
C -0.736 -1.818 -2.387
C -1.109 -0.427 -1.892
N 1.840 3.202 0.133
O 0.566 3.697 1.833
H 3.698 1.210 0.601
H 1.688 -2.626 -0.297
C -1.216 -0.445 1.568
O 0.067 -0.558 2.177
N -2.443 -0.447 -1.276
H 0.636 -0.796 1.404
H 2.290 0.673 -1.370
H 2.638 0.285 1.643
O 0.629 1.835 3.107
H -0.856 1.484 0.807
H -2.415 -1.703 0.506
H 0.220 1.093 -1.150
N -0.082 -2.624 -1.373
H -0.053 -1.744 -3.237

Frequencies (harmonic, cm-1): 40, 41, 72, 88, 122, 133, 164, 200, 224, 234, 253, 274, 286, 307, 334, 342, 361, 375, 416, 430, 438, 475, 514, 529, 561, 596, 635, 647, 673, 686, 710, 733, 738, 764, 808, 819, 852, 860, 875, 889, 897, 932, 940, 960, 966, 995, 1003, 1013, 1021, 1046, 1059, 1065, 1073, 1100, 1116, 1132, 1162, 1171, 1188, 1199, 1210, 1219, 1227, 1249, 1264, 1278, 1288, 1307, 1320, 1328, 1352, 1356, 1369, 1377, 1383, 1394, 1397, 1399, 1408, 1413, 1430, 1435, 1445, 1450, 1479, 1487, 1498, 1516, 1522, 1526, 1538, 1554, 1634, 1679, 2970, 2975, 2985, 2992, 3012, 3034, 3040, 3040, 3072, 3074, 3075, 3089, 3090, 3110, 3143, 3282, 3473, 3484, 3536, 3591
Zero-point energy: 899 kJ/mol
Entropy at 298.15 K (vibrations below 60 cm^-1 counted as 60): 541.2 J/(mol K)
Rotational constants (GHz): 0.576, 0.279, 0.261

### N[C@@H](O)[C@@H]1CN[C@H]2CNCN(CCc3nnoc3O)[C@@H]12, C11H20N6O3

40
N[C@@H](O)[C@@H]1CN[C@H]2CNCN(CCc3nnoc3O)[C@@H]12
H -0.048 1.090 -2.771
H -1.021 2.961 1.783
C -0.495 0.436 -0.795
C -1.124 -1.704 2.250
H -1.819 -1.535 3.073
H 0.653 -2.542 -1.736
C 0.260 -1.633 2.806
H -1.141 4.183 -1.118
H -2.083 -1.676 -1.214
C 0.217 0.232 -2.148
O -1.320 2.835 0.881
O 1.799 -1.435 0.911
H -1.335 -2.710 1.878
C 1.751 1.409 -0.887
C -1.073 -1.935 -0.868
H -1.505 0.835 -0.928
N -0.552 -0.833 -0.029
O 2.446 -1.576 3.075
H 0.900 -1.220 0.441
H 0.620 1.103 0.942
H 0.577 3.506 0.470
H -2.460 -0.718 0.865
H 1.892 2.351 -1.424
H -1.142 -2.825 -0.247
H -1.153 -0.900 -3.336
N -0.261 -2.210 -2.015
C -0.179 2.836 0.035
C -1.406 -0.670 1.165
C 0.425 1.442 -0.078
C 1.477 -1.549 2.179
C -0.171 -1.041 -2.879
H 0.540 -1.237 -3.680
N 1.649 0.326 -1.866
H 2.619 1.264 -0.250
N -0.672 3.296 -1.246
H 0.092 3.445 -1.891
H 1.966 -0.531 -1.426
H -1.239 0.328 1.565
N 0.542 -1.712 4.144
N 1.776 -1.687 4.367

Frequencies (harmonic, cm-1): 21, 47, 57, 85, 98, 118, 143, 164, 192, 208, 224, 245, 256, 258, 299, 308, 320, 364, 378, 399, 415, 434, 461, 506, 528, 546, 617, 642, 666, 668, 682, 686, 714, 746, 758, 767, 843, 866, 875, 886, 904, 919, 950, 969, 973, 990, 993, 1004, 1034, 1040, 1063, 1076, 1096, 1104, 1128, 1141, 1159, 1168, 1182, 1208, 1210, 1217, 1223, 1237, 1278, 1288, 1296, 1298, 1315, 1318, 1327, 1333, 1354, 1361, 1369, 1374, 1391, 1396, 1413, 1422, 1425, 1428, 1443, 1466, 1473, 1485, 1493, 1501, 1506, 1508, 1510, 1606, 1645, 1677, 2384, 2949, 2983, 2996, 3026, 3033, 3037, 3038, 3051, 3057, 3096, 3111, 3113, 3119, 3122, 3501, 3513, 3529, 3601, 3852
Zero-point energy: 893 kJ/mol
Entropy at 298.15 K (vibrations below 60 cm^-1 counted as 60): 562.5 J/(mol K)
Rotational constants (GHz): 0.488, 0.268, 0.231

### N[C@@H](O)[C@H]1CN[C@@H]2CNCN(CCc3nnoc3O)[C@@H]12, C11H20N6O3

40
N[C@@H](O)[C@H]1CN[C@@H]2CNCN(CCc3nnoc3O)[C@@H]12
C -0.738 2.586 1.461
N 0.853 1.341 -2.404
H 1.205 -3.481 -0.195
H -2.140 -2.227 -0.229
H 0.002 0.646 1.998
H -0.068 2.635 -1.097
H 1.377 -1.379 1.748
H -0.442 3.433 0.839
C 0.239 1.431 1.280
H -0.879 -3.233 -0.579
H 0.352 -1.223 -1.837
C -2.174 2.241 1.232
H 3.162 -1.669 -1.248
H 1.629 2.260 -0.728
H 2.679 -2.893 0.533
H 2.780 0.574 -2.215
N -1.135 -2.298 -0.293
H -1.052 -1.082 1.339
O -2.369 0.445 -0.453
H -0.040 1.087 -2.807
H 1.821 -0.143 -3.512
N 2.209 -2.006 -1.330
C -0.489 -1.926 0.936
C 0.971 -1.520 0.747
H -0.648 2.930 2.491
H -1.355 0.459 -0.404
C 1.781 0.213 -2.484
C 1.800 -2.585 -0.028
C 1.332 -0.859 -1.523
H 2.185 0.132 0.148
N 0.229 0.827 -0.065
C 0.672 1.839 -1.071
N -3.184 2.894 1.891
C 1.192 -0.275 -0.121
C -2.799 1.345 0.402
O -0.443 -2.969 1.910
H 1.253 1.786 1.508
H -1.342 -3.265 2.069
O -4.110 1.445 0.551
N -4.316 2.483 1.543

Frequencies (harmonic, cm-1): 18, 50, 81, 92, 107, 110, 147, 179, 186, 207, 233, 276, 292, 298, 311, 318, 332, 346, 366, 406, 431, 442, 464, 480, 489, 562, 592, 623, 636, 660, 673, 696, 739, 747, 762, 774, 784, 797, 831, 876, 899, 934, 957, 982, 989, 994, 999, 1015, 1026, 1035, 1065, 1088, 1098, 1113, 1130, 1148, 1155, 1178, 1192, 1199, 1211, 1215, 1234, 1240, 1251, 1262, 1278, 1303, 1312, 1318, 1335, 1347, 1354, 1357, 1372, 1382, 1394, 1406, 1411, 1416, 1427, 1432, 1450, 1473, 1478, 1493, 1498, 1506, 1509, 1515, 1521, 1574, 1655, 1666, 2761, 2893, 2969, 2974, 3014, 3046, 3049, 3072, 3073, 3084, 3087, 3098, 3111, 3120, 3123, 3496, 3524, 3531, 3622, 3834
Zero-point energy: 895 kJ/mol
Entropy at 298.15 K (vibrations below 60 cm^-1 counted as 60): 556.3 J/(mol K)
Rotational constants (GHz): 0.548, 0.255, 0.211

### NCc1c(CCO)ccc2c(OC(F)(F)F)ncnc12, C12H12F3N3O2

32
NCc1c(CCO)ccc2c(OC(F)(F)F)ncnc12
N 0.719 1.952 -2.296
F -1.111 1.402 5.085
H 1.957 2.903 2.182
H -2.418 -0.180 -2.193
N 1.415 1.592 0.712
C -0.015 -0.217 1.445
F -1.357 -0.640 5.695
H -0.702 0.147 -3.565
H -1.358 -2.695 -0.413
C -0.778 -1.819 -0.156
C 0.688 -0.035 -0.898
F 0.614 0.189 5.519
C -0.765 -1.369 1.138
N 0.758 1.435 3.006
C 1.401 2.005 1.949
C 1.462 0.739 -1.931
C 0.703 0.454 0.436
C -0.178 -1.711 -2.586
H 0.798 -1.771 -3.069
H 1.589 0.139 -2.828
H -1.319 -1.874 1.914
C 0.081 0.366 2.733
O -2.421 -0.809 -2.918
O -0.611 -0.290 3.712
H -0.581 -2.723 -2.540
H 1.212 2.440 -3.033
H 0.721 2.573 -1.495
H -1.198 -1.314 -4.436
H 2.455 0.954 -1.529
C -0.055 -1.167 -1.187
C -0.599 0.187 4.994
C -1.107 -0.860 -3.451

Frequencies (harmonic, cm-1): 29, 39, 56, 61, 88, 98, 115, 120, 164, 186, 205, 248, 272, 279, 283, 313, 342, 359, 403, 435, 445, 474, 505, 523, 544, 557, 580, 619, 626, 666, 675, 712, 736, 784, 819, 848, 855, 875, 881, 892, 926, 962, 979, 990, 1001, 1030, 1062, 1075, 1098, 1134, 1185, 1196, 1200, 1224, 1228, 1240, 1262, 1266, 1276, 1317, 1319, 1342, 1367, 1392, 1407, 1418, 1423, 1434, 1440, 1490, 1498, 1513, 1517, 1527, 1616, 1641, 1660, 1664, 3029, 3048, 3052, 3099, 3112, 3115, 3190, 3197, 3218, 3487, 3571, 3837
Zero-point energy: 634 kJ/mol
Entropy at 298.15 K (vibrations below 60 cm^-1 counted as 60): 569.2 J/(mol K)
Rotational constants (GHz): 0.720, 0.178, 0.155

### NC(=O)c1ncccc1C(F)(F)F, C7H5F3N2O

18
NC(=O)c1ncccc1C(F)(F)F
C 1.380 0.900 1.042
H -1.650 -2.290 1.712
O 1.826 1.861 0.451
H -2.668 -2.165 -0.562
N 1.821 0.480 2.247
F 0.108 2.396 -1.592
N -0.256 -0.829 1.346
C 0.333 1.119 -1.876
C -0.232 0.178 -0.829
C -1.299 -0.633 -1.202
F 1.634 0.935 -2.074
H 2.500 1.047 2.719
C -1.838 -1.530 -0.293
H 1.323 -0.249 2.724
F -0.263 0.888 -3.062
C 0.257 0.051 0.481
C -1.275 -1.598 0.970
H -1.700 -0.562 -2.201

Frequencies (harmonic, cm-1): 8, 98, 108, 178, 179, 239, 313, 323, 335, 359, 425, 447, 507, 521, 587, 618, 623, 631, 662, 715, 750, 827, 831, 837, 982, 1013, 1054, 1090, 1099, 1151, 1172, 1191, 1230, 1260, 1286, 1343, 1382, 1479, 1493, 1593, 1624, 1637, 1782, 3186, 3215, 3236, 3600, 3746
Zero-point energy: 317 kJ/mol
Entropy at 298.15 K (vibrations below 60 cm^-1 counted as 60): 427.4 J/(mol K)
Rotational constants (GHz): 1.052, 0.849, 0.514